Reaction thermochemistry (computed, isolated molecules, 298.15 K, ±2 kJ/mol)

reaction: type | reaction enthalpy (kJ/mol) | ΔG (kJ/mol)
- O=C=C(C=O)CO + C (methane) ⇌ CC=O (acetaldehyde) + O=C=CCO: exchange of groups with methane | 43.8 | 32.6
- O=C=C(C=O)CO + O (water) ⇌ O=C=C(CO)C(O)O: hydration of the carbonyl group | 2.9 | 49.5
- NCCC=CC(N)=O + Br (hydrogen bromide) ⇌ NCCC(Br)CC(N)=O: addition of hydrogen bromide to the C=C bond | -65.7 | -23.6
- NCCC=CC(N)=O + O (water) ⇌ N (ammonia) + NCCC=CC(=O)O: hydrolysis of the C(=O)-N bond | 5.0 | 0.6
- O=C=C(CCl)C1CC1 + O (water) ⇌ O=C=C(CO)C1CC1 + Cl (hydrogen chloride): exchange of chlorine for hydroxyl | 22.8 | 25.0
- O=C=C(CCl)C1CC1 + C (methane) ⇌ CCCl (chloroethane) + O=C=CC1CC1: exchange of groups with methane | 13.3 | 5.7
- CCc1nc(O)cs1 + ClCl (chlorine) ⇌ Oc1csc(CCCl)n1 + Cl (hydrogen chloride): chlorination of a saturated carbon | -117.4 | -114.2
- CCc1nc(O)cs1 + ClCl (chlorine) ⇌ CCc1nc(O)c(Cl)s1 + Cl (hydrogen chloride): chlorination of the aromatic ring | -97.9 | -96.5
- CN=NCC(C)C + ClCl (chlorine) ⇌ CN=NC(Cl)C(C)C + Cl (hydrogen chloride): chlorination of a saturated carbon | -125.2 | -122.1
- CN=NCC(C)C + C (methane) ⇌ CC(C)C (isobutane) + CN=NC: exchange of groups with methane | 16.9 | 13.8
- C#Cc1nc(CO)cs1 + O[N+](=O)[O-] (nitric acid) ⇌ C#Cc1nc(CO)c([N+](=O)[O-])s1 + O (water): nitration of the aromatic ring with nitric acid | -97.2 | -89.0
- C#Cc1nc(CO)cs1 + [H][H] (hydrogen) ⇌ C=Cc1nc(CO)cs1: hydrogenation of the C#C bond to C=C | -188.1 | -151.7
- CSC1CCCC(C)O1 + ClCl (chlorine) ⇌ CSC1(Cl)CCCC(C)O1 + Cl (hydrogen chloride): chlorination of a saturated carbon | -136.2 | -131.7
- CSC1CCCC(C)O1 + OO (hydrogen peroxide) ⇌ CC1CCCC(S(C)=O)O1 + O (water): oxidation of the sulfur atom with hydrogen peroxide | -211.7 | -205.4